Conformers, calculated (isolated molecules, atoms numbered as in the SMILES, hydrogens last, from a machine-learned potential, ±0.1 kcal/mol)

O=C(OC1C[C@H]2CCCC[C@@H]2C1)[C@H]1CN(C(F)(F)F)CN1:

| conformer | shape | ΔE (kcal/mol) |
| --- | --- | --- |
| 1 | O1-C2-O3-C4 2°; C2-O3-C4-C5 -171°; O1-C2-C13-C14 -100°; C14-N15-C16-F17 58°; C5 on C6 equatorial; C12 on C11 equatorial | 0.00 |
| 2 | O1-C2-O3-C4 0°; C2-O3-C4-C5 -83°; O1-C2-C13-C14 -93°; C14-N15-C16-F17 -58°; C5 on C6 equatorial; C12 on C11 equatorial | 0.11 |
| 3 | O1-C2-O3-C4 0°; C2-O3-C4-C5 -81°; O1-C2-C13-C14 -96°; C14-N15-C16-F17 58°; C5 on C6 equatorial; C12 on C11 equatorial | 0.19 |
| 4 | O1-C2-O3-C4 2°; C2-O3-C4-C5 73°; O1-C2-C13-C14 -94°; C14-N15-C16-F17 59°; C5 on C6 equatorial; C12 on C11 equatorial | 1.50 |
| 5 | O1-C2-O3-C4 -2°; C2-O3-C4-C5 165°; O1-C2-C13-C14 12°; C14-N15-C16-F17 61°; C5 on C6 equatorial; C12 on C11 equatorial | 3.55 |

O=C(OC1C[C@H]2CCCC[C@@H]2C1)[C@@H]1CN(C(F)(F)F)CN1:

| conformer | shape | ΔE (kcal/mol) |
| --- | --- | --- |
| 1 | O1-C2-O3-C4 -2°; C2-O3-C4-C5 167°; O1-C2-C13-C14 115°; C14-N15-C16-F17 59°; C5 on C6 equatorial; C12 on C11 equatorial; hydrogen bond N21-H···O1 2.14 Å | 0.00 |
| 2 | O1-C2-O3-C4 -3°; C2-O3-C4-C5 166°; O1-C2-C13-C14 104°; C14-N15-C16-F17 61°; C5 on C6 equatorial; C12 on C11 equatorial; hydrogen bond N21-H···O1 2.20 Å | 0.12 |
| 3 | O1-C2-O3-C4 0°; C2-O3-C4-C5 75°; O1-C2-C13-C14 114°; C14-N15-C16-F17 -60°; C5 on C6 equatorial; C12 on C11 equatorial; hydrogen bond N21-H···O1 2.14 Å | 0.20 |
| 4 | O1-C2-O3-C4 1°; C2-O3-C4-C5 -80°; O1-C2-C13-C14 -57°; C14-N15-C16-F17 62°; C5 on C6 equatorial; C12 on C11 equatorial | 2.39 |

O=C(OC1C[C@H]2CCCC[C@@H]2C1)N1CCC[C@H]1C(F)F:

| conformer | shape | ΔE (kcal/mol) |
| --- | --- | --- |
| 1 | O1-C2-O3-C4 3°; C2-O3-C4-C5 -172°; O1-C2-N13-C14 172°; C16-C17-C18-F19 50°; C5 on C6 equatorial; C12 on C11 equatorial | 0.00 |
| 2 | O1-C2-O3-C4 3°; C2-O3-C4-C5 -67°; O1-C2-N13-C14 174°; C16-C17-C18-F19 -67°; C5 on C6 equatorial; C12 on C11 equatorial | 1.99 |
| 3 | O1-C2-O3-C4 -1°; C2-O3-C4-C5 -168°; O1-C2-N13-C14 -13°; C16-C17-C18-F19 -65°; C5 on C6 equatorial; C12 on C11 equatorial | 2.71 |
| 4 | O1-C2-O3-C4 -9°; C2-O3-C4-C5 167°; O1-C2-N13-C14 -13°; C16-C17-C18-F19 56°; C5 on C6 equatorial; C12 on C11 equatorial | 2.88 |
| 5 | O1-C2-O3-C4 1°; C2-O3-C4-C5 165°; O1-C2-N13-C14 162°; C16-C17-C18-F19 175°; C5 on C6 equatorial; C12 on C11 equatorial | 3.25 |

O=C(OC1C[C@H]2CCCC[C@@H]2C1)N1CCC[C@@H]1C(F)F:

| conformer | shape | ΔE (kcal/mol) |
| --- | --- | --- |
| 1 | O1-C2-O3-C4 -4°; C2-O3-C4-C5 -78°; O1-C2-N13-C14 -173°; C16-C17-C18-F19 67°; C5 on C6 equatorial; C12 on C11 equatorial | 0.00 |
| 2 | O1-C2-O3-C4 4°; C2-O3-C4-C5 74°; O1-C2-N13-C14 8°; C16-C17-C18-F19 68°; C5 on C6 equatorial; C12 on C11 equatorial | 0.57 |
| 3 | O1-C2-O3-C4 -5°; C2-O3-C4-C5 -65°; O1-C2-N13-C14 -173°; C16-C17-C18-F19 67°; C5 on C6 equatorial; C12 on C11 equatorial | 1.98 |
| 4 | O1-C2-O3-C4 2°; C2-O3-C4-C5 162°; O1-C2-N13-C14 13°; C16-C17-C18-F19 -175°; C5 on C6 equatorial; C12 on C11 equatorial | 2.72 |
| 5 | O1-C2-O3-C4 0°; C2-O3-C4-C5 -170°; O1-C2-N13-C14 -163°; C16-C17-C18-F19 -54°; C5 on C6 equatorial; C12 on C11 equatorial | 3.35 |

O=C(O[C@H]1C[C@@H]2CCCC[C@@H]2C1)N1CCC[C@H]1C(F)F:

| conformer | shape | ΔE (kcal/mol) |
| --- | --- | --- |
| 1 | O1-C2-O3-C4 0°; C2-O3-C4-C5 77°; O1-C2-N13-C14 -7°; C16-C17-C18-F19 47°; C5 on C6 equatorial; C12 on C11 axial | 0.00 |
| 2 | O1-C2-O3-C4 -2°; C2-O3-C4-C5 171°; O1-C2-N13-C14 -11°; C16-C17-C18-F19 56°; C5 on C6 axial; C12 on C11 equatorial | 0.48 |
| 3 | O1-C2-O3-C4 2°; C2-O3-C4-C5 -67°; O1-C2-N13-C14 172°; C16-C17-C18-F19 50°; C5 on C6 equatorial; C12 on C11 axial | 1.00 |
| 4 | O1-C2-O3-C4 4°; C2-O3-C4-C5 -58°; O1-C2-N13-C14 174°; C16-C17-C18-F19 57°; C5 on C6 axial; C12 on C11 equatorial | 1.72 |
| 5 | O1-C2-O3-C4 -3°; C2-O3-C4-C5 78°; O1-C2-N13-C14 -13°; C16-C17-C18-F19 -67°; C5 on C6 equatorial; C12 on C11 axial | 1.92 |

O=C(O[C@@H]1C[C@@H]2CCCC[C@@H]2C1)N1CCC[C@H]1C(F)F:

| conformer | shape | ΔE (kcal/mol) |
| --- | --- | --- |
| 1 | O1-C2-O3-C4 0°; C2-O3-C4-C5 -74°; O1-C2-N13-C14 173°; C16-C17-C18-F19 50°; C5 on C6 axial; C12 on C11 equatorial | 0.00 |
| 2 | O1-C2-O3-C4 -1°; C2-O3-C4-C5 -74°; O1-C2-N13-C14 -8°; C16-C17-C18-F19 -69°; C5 on C6 axial; C12 on C11 equatorial | 0.52 |
| 3 | O1-C2-O3-C4 -2°; C2-O3-C4-C5 -79°; O1-C2-N13-C14 171°; C16-C17-C18-F19 56°; C5 on C6 equatorial; C12 on C11 axial | 0.65 |
| 4 | O1-C2-O3-C4 2°; C2-O3-C4-C5 -81°; O1-C2-N13-C14 173°; C16-C17-C18-F19 49° | 3.46 |